Reaction enthalpies from bond strengths (computed, isolated molecules, 298.15 K, bond dissociation enthalpies in kJ/mol, machine-learned potential, ±1.9 kJ/mol)

C=CBCC#N + hydrogen peroxide (OO) → C=CBCO + N#CO: ΔH -151.0 kJ/mol
  broken: C-C in C=CBCC#N 482.0, O-O in hydrogen peroxide (OO) 209.5
  formed: C-O in C=CBCO 350.6, C-O in N#CO 491.9

OOCCCF + water (O) → hydrogen peroxide (OO) + OCCCF: ΔH 32.9 kJ/mol
  broken: O-O in OOCCCF 185.8, O-H in water (O) 496.4
  formed: O-O in hydrogen peroxide (OO) 209.5, O-H in OCCCF 439.8